Distorted molecules, calculated positions (Å), relaxed positions (Å), forces (kcal/mol/Å, ±0.2) and work on the way back, half of force times distance (kcal/mol). Atoms in the order of the SMILES, hydrogens last

C=CC[C@H]1C=C[C@H](c2cccs2)C=C1:

Positions:
C1 3.761 1.484 2.380
C2 2.781 0.650 2.723
C3 1.326 0.910 2.497
C4 0.674 -0.118 1.548
C5 -0.813 0.054 1.541
C6 -1.536 0.310 0.451
C7 -0.952 0.427 -0.929
C8 -1.624 -0.520 -1.888
C9 -2.371 -0.215 -2.992
C10 -2.858 -1.367 -3.673
C11 -2.488 -2.607 -3.090
S12 -1.516 -2.226 -1.676
C13 0.539 0.232 -0.926
C14 1.254 -0.025 0.170
H15 3.546 2.434 1.908
H16 4.798 1.245 2.566
H17 3.033 -0.297 3.192
H18 0.797 0.868 3.453
H19 1.181 1.911 2.088
H20 0.904 -1.111 1.955
H21 -1.315 -0.028 2.500
H22 -2.610 0.422 0.529
H23 -1.171 1.429 -1.316
H24 -2.560 0.802 -3.304
H25 -3.466 -1.335 -4.563
H26 -2.691 -3.537 -3.363
H27 1.031 0.288 -1.889
H28 2.325 -0.159 0.083

Relaxed positions:
C1 3.761 1.484 2.380
C2 2.781 0.650 2.723
C3 1.326 0.910 2.497
C4 0.674 -0.118 1.548
C5 -0.813 0.054 1.541
C6 -1.536 0.310 0.451
C7 -0.952 0.427 -0.929
C8 -1.624 -0.520 -1.888
C9 -2.371 -0.215 -2.992
C10 -2.858 -1.367 -3.673
C11 -2.470 -2.526 -3.066
S12 -1.516 -2.226 -1.676
C13 0.539 0.232 -0.926
C14 1.254 -0.025 0.170
H15 3.546 2.434 1.908
H16 4.798 1.245 2.566
H17 3.033 -0.297 3.192
H18 0.797 0.868 3.453
H19 1.181 1.911 2.088
H20 0.904 -1.111 1.955
H21 -1.315 -0.028 2.500
H22 -2.610 0.422 0.529
H23 -1.171 1.429 -1.316
H24 -2.560 0.802 -3.304
H25 -3.466 -1.335 -4.563
H26 -2.691 -3.537 -3.363
H27 1.031 0.288 -1.889
H28 2.325 -0.159 0.083

Forces:
C1 0.2 -0.2 0.2
C2 0.1 0.2 0.1
C3 0.0 -0.1 0.0
C4 -0.3 -0.1 -0.6
C5 -0.5 -0.2 1.0
C6 -0.1 -0.1 0.0
C7 0.3 -0.6 0.2
C8 -2.2 -8.0 -2.9
C9 -1.5 -9.5 -2.2
C10 5.2 -43.5 9.5
C11 25.4 157.0 32.6
S12 -7.3 -12.0 -10.5
C13 0.0 -0.3 0.7
C14 0.5 0.1 0.2
H15 -0.1 0.2 -0.1
H16 -0.1 -0.1 0.0
H17 0.1 0.0 -0.1
H18 0.0 0.0 0.1
H19 0.0 0.1 -0.1
H20 0.0 0.0 0.0
H21 0.4 0.2 -0.6
H22 0.0 0.1 0.0
H23 -0.2 -0.1 -0.2
H24 -0.7 -0.8 -0.8
H25 -0.6 2.4 -1.1
H26 -18.6 -85.0 -24.9
H27 0.2 0.1 -0.4
H28 -0.2 0.1 0.0

Work:
C1 0.0
C2 0.0
C3 0.0
C4 0.0
C5 0.0
C6 0.0
C7 0.0
C8 0.0
C9 0.0
C10 0.0
C11 7.0
S12 0.0
C13 0.0
C14 0.0
H15 0.0
H16 0.0
H17 0.0
H18 0.0
H19 0.0
H20 0.0
H21 0.0
H22 0.0
H23 0.0
H24 0.0
H25 0.0
H26 0.0
H27 0.0
H28 0.0

Sum of the work: 7.0 kcal/mol. Energy above the relaxed shape: 6.7 kcal/mol

COc1ccc(C(=O)C(=O)[S@@](C)=O)cc1:

Positions:
C1 -0.816 -2.709 -3.578
O2 0.043 -2.909 -2.247
C3 -0.101 -1.890 -1.414
C4 0.881 -2.390 -0.255
C5 0.751 -1.605 0.660
C6 -0.017 -0.337 0.610
C7 0.090 0.635 1.743
O8 0.896 0.265 2.710
C9 -0.659 1.756 1.992
O10 -1.806 1.911 1.597
S11 0.022 3.124 2.899
C12 1.305 3.381 1.770
O13 -0.885 4.333 2.899
C14 -0.665 0.012 -0.397
C15 -0.911 -0.931 -1.407
H16 -0.507 -1.888 -3.956
H17 -1.859 -2.717 -3.287
H18 -0.501 -3.622 -4.348
H19 1.330 -3.184 -0.250
H20 1.393 -1.668 1.614
H21 2.017 2.573 1.873
H22 1.942 4.386 2.226
H23 0.973 3.700 0.868
H24 -1.536 0.945 -0.505
H25 -1.537 -0.718 -2.189

Relaxed positions:
C1 -0.789 -2.752 -3.563
O2 0.018 -3.000 -2.422
C3 -0.023 -2.094 -1.425
C4 0.790 -2.378 -0.319
C5 0.822 -1.513 0.750
C6 0.039 -0.347 0.747
C7 0.139 0.551 1.903
O8 0.918 0.389 2.826
C9 -0.748 1.793 2.005
O10 -1.870 1.901 1.606
S11 -0.018 3.188 3.008
C12 1.354 3.442 1.856
O13 -0.954 4.311 2.832
C14 -0.770 -0.074 -0.356
C15 -0.802 -0.939 -1.443
H16 -0.503 -1.819 -4.049
H17 -1.846 -2.719 -3.294
H18 -0.610 -3.583 -4.236
H19 1.383 -3.282 -0.333
H20 1.448 -1.716 1.607
H21 2.009 2.575 1.867
H22 1.884 4.317 2.223
H23 0.954 3.642 0.864
H24 -1.387 0.812 -0.371
H25 -1.434 -0.705 -2.285

Forces:
C1 14.5 -187.3 61.5
O2 -54.6 -8.1 -111.5
C3 147.1 -203.9 37.3
C4 -168.8 130.6 -192.3
C5 31.8 171.9 242.8
C6 94.2 1.5 149.2
C7 132.7 -168.6 61.6
O8 -54.5 45.1 -57.5
C9 -98.7 90.4 -26.8
O10 6.9 -9.8 8.4
S11 -16.3 43.7 58.2
C12 90.4 68.1 85.7
O13 20.3 -44.0 -13.2
C14 -193.9 95.6 -130.6
C15 -30.5 95.4 4.5
H16 43.5 130.8 -58.3
H17 -0.3 -3.9 -3.8
H18 -22.8 53.0 55.9
H19 110.1 -194.6 -15.8
H20 -29.9 -2.6 -29.5
H21 -0.6 -6.1 -13.3
H22 -42.6 -63.4 -25.6
H23 -20.8 9.2 -69.4
H24 75.3 -52.6 19.9
H25 -32.6 9.5 -37.5

Work:
C1 4.7
O2 10.8
C3 26.3
C4 14.6
C5 20.0
C6 12.9
C7 15.3
O8 -1.1
C9 5.9
O10 -0.1
S11 4.9
C12 8.0
O13 0.2
C14 3.4
C15 -2.1
H16 7.3
H17 0.0
H18 5.4
H19 13.1
H20 -0.7
H21 0.0
H22 3.5
H23 0.1
H24 10.4
H25 0.2

Sum of the work: 162.9 kcal/mol. Energy above the relaxed shape: 160.3 kcal/mol